Bonds broken and formed (calculated, gas phase, 298.15 K, bond dissociation enthalpies in kcal/mol, ±0.5 kcal/mol)

O=C1CCC(C(F)F)N1 + N → NC(F)F + O=C1CCCN1
Broken: C-C in O=C1CCC(C(F)F)N1 88.7, N-H in N 107.2
Formed: C-N in NC(F)F 100.1, C-H in O=C1CCCN1 93.0
ΔH = 195.9 - 193.1 = 2.8 kcal/mol

CS(=O)(=O)c1nc(F)cs1 + CCl → C + CS(=O)(=O)c1nc(F)c(Cl)s1
Broken: H-C in CS(=O)(=O)c1nc(F)cs1 121.0, C-Cl in CCl 83.6
Formed: H-C in C 104.7, C-Cl in CS(=O)(=O)c1nc(F)c(Cl)s1 99.4
ΔH = 204.6 - 204.1 = 0.5 kcal/mol

CC(=O)C1(S)CC1 + CCl → C + O=C(CCl)C1(S)CC1
Broken: H-C in CC(=O)C1(S)CC1 96.0, C-Cl in CCl 83.6
Formed: H-C in C 104.7, C-Cl in O=C(CCl)C1(S)CC1 75.7
ΔH = 179.6 - 180.4 = -0.8 kcal/mol